**Calculated conformers (gas phase, atoms numbered as in the SMILES, hydrogens last, from a machine-learned potential, ±0.4 kJ/mol)**

**CC(C)(C)[C@H]1CO[C@@H](N)C1**

conformer	shape	energy above the lowest (kJ/mol)
1	C1-C2-C5-C6 -66°; O7-C8-N9-H24 56°	0.0
2	C1-C2-C5-C6 56°; O7-C8-N9-H24 -67°	7.0
3	C1-C2-C5-C6 173°; O7-C8-N9-H24 -163°	16.5

**F/C(=C\c1ncon1)CCCc1nnsn1**

conformer	shape	energy above the lowest (kJ/mol)
1	C2-C3-C4-N5 6°; F1-C2-C9-C10 -61°; C2-C9-C10-C11 -75°; C9-C10-C11-C12 64°; C10-C11-C12-N13 -121°	0.0
2	C2-C3-C4-N5 -173°; F1-C2-C9-C10 -62°; C2-C9-C10-C11 -72°; C9-C10-C11-C12 67°; C10-C11-C12-N13 -125°	0.3
3	C2-C3-C4-N5 1°; F1-C2-C9-C10 -65°; C2-C9-C10-C11 -67°; C9-C10-C11-C12 -67°; C10-C11-C12-N13 88°	0.5
4	C2-C3-C4-N5 -5°; F1-C2-C9-C10 64°; C2-C9-C10-C11 63°; C9-C10-C11-C12 64°; C10-C11-C12-N13 77°	0.5
5	C2-C3-C4-N5 -174°; F1-C2-C9-C10 -64°; C2-C9-C10-C11 -63°; C9-C10-C11-C12 -64°; C10-C11-C12-N13 -73°	1.3

**Cc1ccc(COC(=O)/C=C/Cl)cc1**

conformer	shape	energy above the lowest (kJ/mol)
1	C4-C5-C6-O7 -84°; C5-C6-O7-C8 -86°; C6-O7-C8-O9 -2°; O7-C8-C10-C11 179°	0.0
2	C4-C5-C6-O7 95°; C5-C6-O7-C8 -86°; C6-O7-C8-O9 -2°; O7-C8-C10-C11 180°	0.0
3	C4-C5-C6-O7 -86°; C5-C6-O7-C8 -86°; C6-O7-C8-O9 -4°; O7-C8-C10-C11 -4°	1.9
4	C4-C5-C6-O7 -89°; C5-C6-O7-C8 -179°; C6-O7-C8-O9 0°; O7-C8-C10-C11 179°	2.5
5	C4-C5-C6-O7 -90°; C5-C6-O7-C8 -180°; C6-O7-C8-O9 0°; O7-C8-C10-C11 180°	2.5

**Cc1ccc(COC(=O)/C=C\Cl)cc1**

conformer	shape	energy above the lowest (kJ/mol)
1	C4-C5-C6-O7 -87°; C5-C6-O7-C8 -87°; C6-O7-C8-O9 -2°; O7-C8-C10-C11 178°	0.0
2	C4-C5-C6-O7 -82°; C5-C6-O7-C8 -85°; C6-O7-C8-O9 -1°; O7-C8-C10-C11 -180°	0.0
3	C4-C5-C6-O7 100°; C5-C6-O7-C8 -84°; C6-O7-C8-O9 -3°; O7-C8-C10-C11 178°	0.0
4	C4-C5-C6-O7 -89°; C5-C6-O7-C8 -179°; C6-O7-C8-O9 0°; O7-C8-C10-C11 180°	2.4
5	C4-C5-C6-O7 -90°; C5-C6-O7-C8 179°; C6-O7-C8-O9 0°; O7-C8-C10-C11 -180°	2.5

**O=C(N/C=N/O)OCc1ncon1**

conformer	shape	energy above the lowest (kJ/mol)
1	O1-C2-N3-C4 0°; C2-N3-C4-N5 180°; C4-N5-O6-H16 -180°; O1-C2-O7-C8 -6°; C2-O7-C8-C9 -80°	0.0
2	O1-C2-N3-C4 0°; C2-N3-C4-N5 -180°; C4-N5-O6-H16 180°; O1-C2-O7-C8 0°; C2-O7-C8-C9 175°	0.9
3	O1-C2-N3-C4 1°; C2-N3-C4-N5 177°; C4-N5-O6-H16 179°; O1-C2-O7-C8 -5°; C2-O7-C8-C9 -67°	2.2
4	O1-C2-N3-C4 -179°; C2-N3-C4-N5 -180°; C4-N5-O6-H16 -180°; O1-C2-O7-C8 6°; C2-O7-C8-C9 101°	6.6

19
O=C(N/C=N/O)OCc1ncon1 conformer 1, 0.0 kJ/mol
O -0.5661 -0.7145 1.1710
C -0.1399 0.3582 0.8315
N 0.9926 0.9520 1.3011
C 1.7920 0.3431 2.2499
N 2.8373 0.9493 2.6473
O 3.5022 0.1647 3.6042
O -0.7294 1.1781 -0.0693
C -1.8584 0.6138 -0.7175
C -1.4543 -0.3106 -1.8158
N -2.3879 -0.9959 -2.5611
C -1.6273 -1.6578 -3.3673
O -0.3247 -1.4508 -3.1977
N -0.2159 -0.5326 -2.1444
H 1.2718 1.8399 0.9209
H 1.4694 -0.6282 2.6016
H 4.2569 0.7125 3.8273
H -2.4822 0.0728 -0.0090
H -2.4177 1.4495 -1.1288
H -1.9183 -2.3436 -4.1440

19
O=C(N/C=N/O)OCc1ncon1 conformer 2, 0.9 kJ/mol
O 1.4826 -1.4547 0.3684
C 0.6203 -0.8606 -0.2266
N 0.2938 -1.0371 -1.5393
C 0.9521 -1.9588 -2.3315
N 0.6051 -2.0780 -3.5496
O 1.3947 -3.0615 -4.1685
O -0.1751 0.0857 0.3100
C 0.0979 0.3404 1.6915
C -0.7560 1.4850 2.0951
N -0.5928 2.7670 1.6177
C -1.5257 3.3929 2.2518
O -2.2461 2.6308 3.0747
N -1.7197 1.3423 2.9598
H -0.4416 -0.4816 -1.9406
H 1.7364 -2.5319 -1.8546
H 1.0497 -3.0675 -5.0632
H -0.1413 -0.5346 2.2901
H 1.1501 0.5861 1.8164
H -1.7844 4.4361 2.1985

19
O=C(N/C=N/O)OCc1ncon1 conformer 3, 2.2 kJ/mol
O -0.3683 -0.2882 1.3073
C -0.4002 -0.7561 0.1984
N -1.4948 -0.8129 -0.6125
C -2.7162 -0.3025 -0.2157
N -3.6902 -0.3381 -1.0332
O -4.8291 0.2223 -0.4307
O 0.6533 -1.3176 -0.4312
C 1.8770 -1.2257 0.2899
C 2.3452 0.1894 0.3975
N 2.0700 1.1499 -0.5493
C 2.6881 2.1707 -0.0561
O 3.3231 1.9369 1.0889
N 3.0791 0.5922 1.3932
H -1.3956 -1.1844 -1.5413
H -2.7668 0.1021 0.7867
H -5.4838 0.1534 -1.1279
H 1.7781 -1.6502 1.2855
H 2.5832 -1.8093 -0.2938
H 2.7478 3.1680 -0.4557

19
O=C(N/C=N/O)OCc1ncon1 conformer 4, 6.6 kJ/mol
O -2.0595 0.9953 -0.8496
C -0.8843 1.0610 -0.6033
N 0.0492 1.5369 -1.4784
C 1.4128 1.6180 -1.2609
N 2.1462 2.0980 -2.1839
O 3.4886 2.0885 -1.7672
O -0.3077 0.7034 0.5674
C -1.1833 0.0847 1.5092
C -0.9732 -1.3893 1.4836
N -0.9973 -2.1349 0.3260
C -0.8006 -3.3233 0.7885
O -0.6591 -3.3897 2.1117
N -0.7675 -2.0732 2.5723
H -0.3096 1.8419 -2.3673
H 1.7899 1.2669 -0.3110
H 3.9400 2.4660 -2.5244
H -0.9322 0.4751 2.4899
H -2.2132 0.3236 1.2549
H -0.7393 -4.2488 0.2427

**CC(=O)OC=C=CCO**

conformer	shape	energy above the lowest (kJ/mol)
1	C1-C2-O4-C5 178°; C2-O4-C5-C6 -36°; C6-C7-C8-O9 -96°; C7-C8-O9-H17 61°; hydrogen bond O9-H···O3 2.12 Å	0.0
2	C1-C2-O4-C5 -180°; C2-O4-C5-C6 -179°; C6-C7-C8-O9 -122°; C7-C8-O9-H17 62°	1.5

17
CC(=O)OC=C=CCO conformer 1, 0.0 kJ/mol
C 0.4811 1.9517 -2.3473
C 0.4499 0.9728 -1.2142
O -0.1444 -0.0715 -1.2109
O 1.1923 1.4409 -0.1800
C 1.2744 0.6989 1.0009
C 0.2936 0.0024 1.5085
C -0.6744 -0.7765 1.9122
C -0.8348 -2.1636 1.3405
O -1.7759 -2.1467 0.2842
H 1.5069 2.2282 -2.5764
H -0.0473 2.8553 -2.0481
H -0.0010 1.5140 -3.2135
H 2.2393 0.8177 1.4664
H -1.4477 -0.3975 2.5691
H -1.2254 -2.8473 2.0909
H 0.1359 -2.5306 1.0015
H -1.4226 -1.5482 -0.3835

17
CC(=O)OC=C=CCO conformer 2, 1.5 kJ/mol
C -2.3327 -1.2364 2.5855
C -2.2352 -0.5619 1.2533
O -3.1348 -0.0403 0.6549
O -0.9547 -0.6173 0.7942
C -0.7211 -0.0183 -0.4365
C 0.4749 -0.0506 -0.9602
C 1.6641 -0.0424 -1.5054
C 2.6723 1.0470 -1.2668
O 3.0750 1.6593 -2.4812
H -3.3587 -1.1994 2.9319
H -1.6762 -0.7370 3.2948
H -2.0002 -2.2684 2.4966
H -1.5782 0.4482 -0.8962
H 1.9582 -0.8393 -2.1799
H 3.5808 0.6251 -0.8407
H 2.2681 1.7761 -0.5624
H 2.2985 2.0555 -2.8818